Conformers of C=NC(=O)CCC(C)=O, calculated (isolated molecules, atoms numbered as in the SMILES, hydrogens last, from a machine-learned potential, ±0.004 eV):

conformer	shape	relative energy (eV)
1	C1-N2-C3-O4 -73°; N2-C3-C5-C6 -151°; C3-C5-C6-C7 61°; C5-C6-C7-C8 -175°	0.000
2	C1-N2-C3-O4 -60°; N2-C3-C5-C6 -34°; C3-C5-C6-C7 -61°; C5-C6-C7-C8 -170°	0.082
3	C1-N2-C3-O4 57°; N2-C3-C5-C6 -31°; C3-C5-C6-C7 77°; C5-C6-C7-C8 -154°	0.126
4	C1-N2-C3-O4 -1°; N2-C3-C5-C6 179°; C3-C5-C6-C7 -179°; C5-C6-C7-C8 179°	0.168